# Geometry and vibrations of CC#C[C@@H]1C(=O)N[C@@H]1CC#N, C8H8N2O (computed, isolated molecules, Å, at the energy minimum)

19
CC#C[C@@H]1C(=O)N[C@@H]1CC#N C8H8N2O
C 3.1185 -0.2161 1.6450
C 1.9974 -0.4852 0.7505
C 1.0832 -0.7132 -0.0030
C -0.0188 -0.9548 -0.9108
C -0.1041 -0.0528 -2.1757
O 0.5920 0.1493 -3.1273
N -1.3299 0.4168 -1.7878
C -1.4126 -0.3474 -0.5491
C -1.4608 0.5036 0.7110
C -2.6978 1.2815 0.7476
N -3.6851 1.8826 0.7227
H 3.5096 -1.1421 2.0612
H 2.8088 0.4247 2.4683
H 3.9212 0.2842 1.1072
H -0.0886 -2.0063 -1.1850
H -1.9983 1.0061 -2.2570
H -2.2181 -1.0811 -0.5460
H -1.4076 -0.1318 1.5946
H -0.6090 1.1821 0.7335

Harmonic vibrations (cm^-1): 11, 53, 62, 68, 90, 141, 233, 244, 332, 364, 382, 402, 410, 493, 511, 555, 669, 772, 795, 878, 929, 960, 966, 1030, 1056, 1059, 1115, 1148, 1189, 1198, 1238, 1265, 1335, 1344, 1392, 1413, 1421, 1465, 1491, 1492, 1872, 2298, 2319, 3052, 3070, 3078, 3096, 3125, 3127, 3130, 3619
Zero-point energy: 3.952 eV
Entropy at 298.15 K (vibrations below 60 cm^-1 counted as 60): 453.1 J/(mol K)
Rotational constants (GHz): 1.344, 0.760, 0.528